**Computed conformers (gas phase, atoms numbered as in the SMILES, hydrogens last, ±0.004 eV)**

CC(C)/C=C\C=C/c1cccs1

conformer	shape	relative energy (eV)
1	C1-C2-C4-C5 -122°; C4-C5-C6-C7 171°; C6-C7-C8-C9 -33°	0.000
2	C1-C2-C4-C5 -126°; C4-C5-C6-C7 172°; C6-C7-C8-C9 -32°	0.001
3	C1-C2-C4-C5 -116°; C4-C5-C6-C7 -60°; C6-C7-C8-C9 -42°	0.116
4	C1-C2-C4-C5 57°; C4-C5-C6-C7 -169°; C6-C7-C8-C9 33°	0.131

CC(C)/C=C\C=C\c1cccs1

conformer	shape	relative energy (eV)
1	C1-C2-C4-C5 119°; C4-C5-C6-C7 -180°; C6-C7-C8-C9 -179°	0.000
2	C1-C2-C4-C5 119°; C4-C5-C6-C7 -180°; C6-C7-C8-C9 0°	0.051
3	C1-C2-C4-C5 -64°; C4-C5-C6-C7 -180°; C6-C7-C8-C9 -180°	0.123
4	C1-C2-C4-C5 106°; C4-C5-C6-C7 -39°; C6-C7-C8-C9 173°	0.142
5	C1-C2-C4-C5 -64°; C4-C5-C6-C7 180°; C6-C7-C8-C9 0°	0.175